# Conformers, calculated (gas phase, atoms numbered as in the SMILES, hydrogens last, ±0.4 kJ/mol)

## O=C(CCCl)/N=C/c1ccncc1

| conformer | shape | energy above the lowest (kJ/mol) |
| --- | --- | --- |
| 1 | O1-C2-C3-C4 140°; C2-C3-C4-Cl5 -60°; O1-C2-N6-C7 -56°; N6-C7-C8-C9 -2° | 0.0 |
| 2 | O1-C2-C3-C4 -29°; C2-C3-C4-Cl5 -70°; O1-C2-N6-C7 50°; N6-C7-C8-C9 -180° | 0.9 |
| 3 | O1-C2-C3-C4 34°; C2-C3-C4-Cl5 69°; O1-C2-N6-C7 -52°; N6-C7-C8-C9 179° | 0.9 |
| 4 | O1-C2-C3-C4 7°; C2-C3-C4-Cl5 -180°; O1-C2-N6-C7 -44°; N6-C7-C8-C9 0° | 1.4 |
| 5 | O1-C2-C3-C4 0°; C2-C3-C4-Cl5 -180°; O1-C2-N6-C7 -1°; N6-C7-C8-C9 -179° | 5.1 |

## O=C(CCCl)/N=C\c1ccncc1

| conformer | shape | energy above the lowest (kJ/mol) |
| --- | --- | --- |
| 1 | O1-C2-C3-C4 -14°; C2-C3-C4-Cl5 -75°; O1-C2-N6-C7 94°; N6-C7-C8-C9 -17° | 0.0 |
| 2 | O1-C2-C3-C4 18°; C2-C3-C4-Cl5 75°; O1-C2-N6-C7 -92°; N6-C7-C8-C9 19° | 0.0 |
| 3 | O1-C2-C3-C4 -2°; C2-C3-C4-Cl5 -179°; O1-C2-N6-C7 95°; N6-C7-C8-C9 155° | 1.9 |
| 4 | O1-C2-C3-C4 -4°; C2-C3-C4-Cl5 -179°; O1-C2-N6-C7 98°; N6-C7-C8-C9 153° | 1.9 |
| 5 | O1-C2-C3-C4 22°; C2-C3-C4-Cl5 74°; O1-C2-N6-C7 95°; N6-C7-C8-C9 151° | 5.3 |

## O=C(CCF)/N=C\Br

| conformer | shape | energy above the lowest (kJ/mol) |
| --- | --- | --- |
| 1 | O1-C2-C3-C4 -4°; C2-C3-C4-F5 -180°; O1-C2-N6-C7 89° | 0.0 |
| 2 | O1-C2-C3-C4 17°; C2-C3-C4-F5 73°; O1-C2-N6-C7 88° | 1.7 |
| 3 | O1-C2-C3-C4 -154°; C2-C3-C4-F5 61°; O1-C2-N6-C7 70° | 5.1 |
| 4 | O1-C2-C3-C4 76°; C2-C3-C4-F5 69°; O1-C2-N6-C7 -71° | 6.0 |
| 5 | O1-C2-C3-C4 110°; C2-C3-C4-F5 178°; O1-C2-N6-C7 -78° | 6.9 |

## O=C(CCF)/N=C/C1CC1

| conformer | shape | energy above the lowest (kJ/mol) |
| --- | --- | --- |
| 1 | O1-C2-C3-C4 -25°; C2-C3-C4-F5 -71°; O1-C2-N6-C7 43°; N6-C7-C8-C9 146° | 0.0 |
| 2 | O1-C2-C3-C4 -4°; C2-C3-C4-F5 -179°; O1-C2-N6-C7 42°; N6-C7-C8-C9 147° | 0.2 |
| 3 | O1-C2-C3-C4 26°; C2-C3-C4-F5 70°; O1-C2-N6-C7 -46°; N6-C7-C8-C9 33° | 1.2 |

## O=C(CCF)/N=C\C1CC1

| conformer | shape | energy above the lowest (kJ/mol) |
| --- | --- | --- |
| 1 | O1-C2-C3-C4 -39°; C2-C3-C4-F5 -67°; O1-C2-N6-C7 77°; N6-C7-C8-C9 -146° | 0.0 |
| 2 | O1-C2-C3-C4 -143°; C2-C3-C4-F5 58°; O1-C2-N6-C7 68°; N6-C7-C8-C9 -148° | 0.9 |
| 3 | O1-C2-C3-C4 3°; C2-C3-C4-F5 179°; O1-C2-N6-C7 -71°; N6-C7-C8-C9 -144° | 3.2 |
| 4 | O1-C2-C3-C4 3°; C2-C3-C4-F5 -178°; O1-C2-N6-C7 74°; N6-C7-C8-C9 144° | 3.2 |

## O=C(CCF)/N=C/CCl

| conformer | shape | energy above the lowest (kJ/mol) |
| --- | --- | --- |
| 1 | O1-C2-C3-C4 135°; C2-C3-C4-F5 -56°; O1-C2-N6-C7 -68°; N6-C7-C8-Cl9 119° | 0.0 |
| 2 | O1-C2-C3-C4 27°; C2-C3-C4-F5 70°; O1-C2-N6-C7 -58°; N6-C7-C8-Cl9 125° | 0.0 |
| 3 | O1-C2-C3-C4 137°; C2-C3-C4-F5 -57°; O1-C2-N6-C7 -61°; N6-C7-C8-Cl9 123° | 0.0 |
| 4 | O1-C2-C3-C4 -7°; C2-C3-C4-F5 -179°; O1-C2-N6-C7 51°; N6-C7-C8-Cl9 -123° | 0.7 |
| 5 | O1-C2-C3-C4 117°; C2-C3-C4-F5 -61°; O1-C2-N6-C7 46°; N6-C7-C8-Cl9 -124° | 4.6 |